## Electron affinities of radicals, calculated (isolated molecules, 298.15 K, from a machine-learned potential, ±1.9 kJ/mol)

radical: anion; electron affinity (kJ/mol)
CNC(=O)[CH]C1CC1: CNC(=O)[CH-]C1CC1; 124
CNC(=O)[CH]C(C)C: CNC(=O)[CH-]C(C)C; 137
CNC(=O)[CH]C(F)F: CNC(=O)[CH-]C(F)F; 220
CNC(=O)[CH]C(F)(F)F: CNC(=O)[CH-]C(F)(F)F; 238
[CH2]C(=O)CC(=O)NC: [CH2-]C(=O)CC(=O)NC; 240
C[N]C(=O)CC1CC1: C[N-]C(=O)CC1CC1; 255
C[N]C(=O)CC(C)C: C[N-]C(=O)CC(C)C; 256
CNC(=O)[CH]C(C)=O: CNC(=O)[CH-]C(C)=O; 263
CNC(=O)CC(=O)O[O]: CNC(=O)CC(=O)O[O-]; 281
C[N]C(=O)CC(C)=O: C[N-]C(=O)CC(C)=O; 290
C[N]C(=O)CC(F)F: C[N-]C(=O)CC(F)F; 293
C[N]C(=O)CC(F)(F)F: C[N-]C(=O)CC(F)(F)F; 295
CNC(=O)[CH]C(=O)OO: CNC(=O)[CH-]C(=O)OO; 300
C[N]C(=O)CC(=O)OO: C[N-]C(=O)CC(=O)OO; 351